Bond dissociation enthalpies of Sc1cccc(Br)n1, calculated (isolated molecules, 298.15 K, ±0.5 kcal/mol):

bond: radicals formed; bond dissociation enthalpy (kcal/mol)
- C-S: sulfanyl radical, [SH] + Brc1ccc[c]n1; 85.7
- C-Br: Sc1ccc[c]n1 + bromine atom, [Br]; 77.8
- S-H: [S]c1cccc(Br)n1 + hydrogen atom, [H]; 86.4
- C-H: Sc1[c]ccc(Br)n1 + hydrogen atom, [H]; 114.5
- C-H: Sc1c[c]cc(Br)n1 + hydrogen atom, [H]; 112.5
- C-H: Sc1cc[c]c(Br)n1 + hydrogen atom, [H]; 115.3